Acidities, calculated (gas phase, 298.15 K, from a machine-learned potential, ±0.6 kcal/mol)

**CC(=O)NCC(C)(C)C=O**

ion formed,atom,deprotonation enthalpy (kcal/mol)
CC(=O)[N-]CC(C)(C)C=O,N,354.7
[CH2-]C(=O)NCC(C)(C)C=O,C,372.8

**CC(=O)NCC(C)(C)Cc1ccccc1**

ion formed,atom,deprotonation enthalpy (kcal/mol)
CC(=O)[N-]CC(C)(C)Cc1ccccc1,N,354.1
[CH2-]C(=O)NCC(C)(C)Cc1ccccc1,C,370.8